# Computed enthalpies of isomers of C9H16O2 (isolated molecules, 298.15 K, machine-learned potential, ±0.009 eV)

| isomer | relative enthalpy (eV) |
| --- | --- |
| CC(=O)C[C@H]1O[C@@H]1C(C)(C)C | 0.000 |
| CC(=O)C[C@H]1O[C@H]1C(C)(C)C | 0.168 |